Bond lengths and angles of C[C@H]1CC[C@H](C2CC2)[C@@H](Br)C1, computed (isolated molecules, atoms numbered as in the SMILES, hydrogens last)

bond: length (Å)
C1-C2: 1.521
C2-C3: 1.523
C3-C4: 1.522
C4-C5: 1.535
C5-C6: 1.507
C6-C7: 1.504
C7-C8: 1.503
C5-C9: 1.523
C9-Br10: 1.964
C9-C11: 1.518
C11-C2: 1.528
C8-C6: 1.499
C1-H12: 1.090
C1-H13: 1.092
C1-H14: 1.090
C2-H15: 1.096
C3-H16: 1.092
C3-H17: 1.095
C4-H18: 1.095
C4-H19: 1.091
C5-H20: 1.097
C6-H21: 1.084
C7-H22: 1.079
C7-H23: 1.081
C8-H24: 1.080
C8-H25: 1.079
C9-H26: 1.090
C11-H27: 1.094
C11-H28: 1.091

angle: value (degrees)
C1-C2-C3: 111.8
C1-C2-C11: 110.7
C3-C2-C11: 109.5
C2-C3-C4: 111.4
C3-C4-C5: 112.8
C4-C5-C6: 110.1
C4-C5-C9: 108.1
C6-C5-C9: 113.3
C5-C6-C7: 118.9
C5-C6-C8: 121.1
C7-C6-C8: 60.1
C6-C7-C8: 59.8
C7-C8-C6: 60.1
C5-C9-Br10: 111.5